Computed conformers of CC#C/C=C/C=C\C=C/c1ccc(C#N)cc1 (gas phase, atoms numbered as in the SMILES, hydrogens last, ±0.1 kcal/mol)

| conformer | shape | ΔE (kcal/mol) |
| --- | --- | --- |
| 1 | C4-C5-C6-C7 179°; C6-C7-C8-C9 174°; C8-C9-C10-C11 142° | 0.00 |
| 2 | C4-C5-C6-C7 -163°; C6-C7-C8-C9 41°; C8-C9-C10-C11 36° | 2.04 |
| 3 | C4-C5-C6-C7 166°; C6-C7-C8-C9 -43°; C8-C9-C10-C11 147° | 2.35 |
| 4 | C4-C5-C6-C7 -35°; C6-C7-C8-C9 168°; C8-C9-C10-C11 148° | 2.72 |